# Electron affinities of radicals (computed, isolated molecules, 298.15 K, ±2 kJ/mol)

radical: anion, electron affinity (kJ/mol)
COC(=O)c1ccnc([NH])n1: COC(=O)c1ccnc([NH-])n1, 258
COC(=O)c1ccnc([O])n1: COC(=O)c1ccnc([O-])n1, 336
[CH2]S(=O)(=O)c1nccc(C(=O)OC)n1: [CH2-]S(=O)(=O)c1nccc(C(=O)OC)n1, 238